# Reaction enthalpies from bond strengths, calculated (isolated molecules, 298.15 K, bond dissociation enthalpies in kJ/mol, from a machine-learned potential, ±2 kJ/mol)

CC(=O)CCc1cccc(S)c1 + N -> NCCc1cccc(S)c1 + CC=O; broken C-C in CC(=O)CCc1cccc(S)c1 354.8, N-H in N 448.6; formed C-N in NCCc1cccc(S)c1 363.6, C-H in CC=O 372.9; ΔH 803.4 - 736.5 = 66.9 kJ/mol